Isomers (computed, isolated molecules, 298.15 K)

C11H15NO (±0.6 kcal/mol):

| isomer | relative enthalpy (kcal/mol) |
| --- | --- |
| CCc1cccc(NCC(C)=O)c1 | 0.0 |
| CC(=O)c1ncccc1C(C)(C)C | 2.9 |
| CC(C)c1cccc(NCC=O)c1 | 6.7 |
| C=Cc1cccc(OCN(C)C)c1 | 29.7 |
| NCCOc1cccc(C2CC2)c1 | 29.7 |
| NCc1cccc(OCC2CC2)c1 | 31.4 |
| COCc1ncccc1C1CCC1 | 33.8 |
| C=CCOc1cccc(N(C)C)c1 | 34.9 |

C5H11BrOSi (±0.18 kcal/mol):

| isomer | relative enthalpy (kcal/mol) |
| --- | --- |
| C[Si](C)(C)[C@@H]1O[C@H]1Br | 0.0 |
| C[Si](C)(C)[C@@H]1O[C@@H]1Br | 0.7 |

C16H26N2O2S2 (±0.9 kcal/mol):

| isomer | relative enthalpy (kcal/mol) |
| --- | --- |
| O=C(O[C@@]12CSCC[C@H]1C[C@@H]1SCCC[C@@H]1C2)N1CCCN1 | 0.0 |
| CC(C)C(=O)c1nnc(C(C)(C)CCC[C@@H]2CCSCO2)s1 | 16.8 |
| C[C@@H]1C[C@@H](C(C)(C)C)CC[C@@H]1/C=C/c1nnc(S(C)(=O)=O)s1 | 31.5 |
| C=C[C@@H]1O[C@@H](/C=N\O)C[C@@H]2CSCCC[C@]3(S)NCCC[C@@]213 | 78.9 |

C8H9NO (±0.2 kcal/mol):

| isomer | relative enthalpy (kcal/mol) |
| --- | --- |
| C=C/C=C(\CC#N)C(C)=O | 0.0 |
| C=C/C=C(/CC#N)C(C)=O | 2.5 |

C4H7F4NO (±0.5 kcal/mol):

| isomer | relative enthalpy (kcal/mol) |
| --- | --- |
| N[C@@H](CCF)OC(F)(F)F | 0.0 |
| N[C@@](O)(CC(F)F)C(F)F | 3.5 |
| NC[C@@H](F)COC(F)(F)F | 7.1 |

C3H3Br2NO (±0.17 kcal/mol):

| isomer | relative enthalpy (kcal/mol) |
| --- | --- |
| O=C(CBr)/N=C\Br | 0.0 |
| O=C(CBr)/N=C/Br | 1.4 |

C10H18N2S (±0.2 kcal/mol):

| isomer | relative enthalpy (kcal/mol) |
| --- | --- |
| C1CN[C@@H]2CSC[C@@H]3CCN[C@@]32C1 | 0.0 |
| C1CN[C@@H]2CSC[C@H]3CCN[C@]32C1 | 0.6 |
| C1CN[C@@H]2CSC[C@@H]3CCN[C@]32C1 | 3.7 |
| C1CN[C@@H]2CSC[C@H]3CCN[C@@]32C1 | 16.6 |

C6H10N2O (±0.19 kcal/mol):

| isomer | relative enthalpy (kcal/mol) |
| --- | --- |
| NC(=O)[C@@H]1C[N@@]1C1CC1 | 0.0 |
| NC(=O)[C@@H]1C[N@]1C1CC1 | 3.6 |